## Reaction energies (computed, gas phase, 298.15 K, ±0.6 kcal/mol)

reaction,ΔH (kcal/mol),Gibbs energy of reaction (kcal/mol)
CCCCCP(=O)(O)O + methane (C) ⇌ pentane (CCCCC) + methylphosphonic acid (CP(=O)(O)O),1.0,-0.7
CCCCCP(=O)(O)O + chlorine (ClCl) ⇌ CC(Cl)CCCP(=O)(O)O + hydrogen chloride (Cl),-32.1,-30.2
CCCCCP(=O)(O)O + chlorine (ClCl) ⇌ CCCC(Cl)CP(=O)(O)O + hydrogen chloride (Cl),-31.0,-29.5
CCCCOOC + chlorine (ClCl) ⇌ CCCCOOCCl + hydrogen chloride (Cl),-32.1,-31.0
CCCCOOC + chlorine (ClCl) ⇌ COOCCCCCl + hydrogen chloride (Cl),-28.9,-28.2
CCCCOOC + methane (C) ⇌ butane (CCCC) + COOC,5.6,4.1
CCCCOOC + methane (C) ⇌ ethane (CC) + CCCOOC,2.7,1.9
CCCCOOC + hydrogen ([H][H]) ⇌ 1-butanol (CCCCO) + methanol (CO),-67.0,-70.7
CCCCP(=O)(O)O + chlorine (ClCl) ⇌ CC(Cl)CCP(=O)(O)O + hydrogen chloride (Cl),-32.3,-31.4
CCCCP(=O)(O)O + methane (C) ⇌ butane (CCCC) + methylphosphonic acid (CP(=O)(O)O),1.1,-0.9
CCCCP(=O)(O)O + methane (C) ⇌ propane (CCC) + CCP(=O)(O)O,2.4,0.4
CCCCP(=O)(O)O + chlorine (ClCl) ⇌ CCC(Cl)CP(=O)(O)O + hydrogen chloride (Cl),-31.0,-29.5
CN(C)CCCCC=O + methylamine (CN) ⇌ CN=CCCCCN(C)C + water (O),-4.0,-3.2
CN(C)CCCCC=O + hydrogen peroxide (OO) ⇌ CN(C)CCCCC(=O)O + water (O),-88.4,-87.7
CN(C)CCCCC=O + hydroxylamine (NO) ⇌ CN(C)CCCCC=NO + water (O),-11.7,-11.4
CN(C)CCCCC=O + chlorine (ClCl) ⇌ CN(CCl)CCCCC=O + hydrogen chloride (Cl),-33.6,-34.2
CN(C)CCCCC=O + hydrogen cyanide (C#N) ⇌ CN(C)CCCCC(O)C#N,-11.9,-1.5
CN(C)CCCCC=O + chlorine (ClCl) ⇌ CN(C)CC(Cl)CCC=O + hydrogen chloride (Cl),-31.0,-30.4
CN(C)CCCCC=O + methane (C) ⇌ CCCC=O + CCN(C)C,4.0,0.3
CN(C)CCCCC=O + methanol (CO) ⇌ COC(O)CCCCN(C)C,-10.3,2.8
CN(C)CCCCCN + chlorine (ClCl) ⇌ CN(C)CCCC(Cl)CN + hydrogen chloride (Cl),-32.6,-32.0
CN(C)CCCCCN + methane (C) ⇌ CCCCN(C)C + ethylamine (CCN),2.5,-0.3
CN(C)CCCCCN + methane (C) ⇌ CCCN + CCCN(C)C,2.5,-0.3
CN(C)CCCCCN + chlorine (ClCl) ⇌ CN(C)CC(Cl)CCCN + hydrogen chloride (Cl),-31.1,-29.7
CN(C)CCCCCl + methane (C) ⇌ CCCN(C)C + chloroethane (CCCl),3.8,1.1
CN(C)CCCCCl + chlorine (ClCl) ⇌ CN(C)CCCC(Cl)Cl + hydrogen chloride (Cl),-27.8,-27.2
CN(C)CCCCCl + methane (C) ⇌ CCCCl + CCN(C)C,3.6,0.9
CN(C)CCCCCl + chlorine (ClCl) ⇌ CN(CCl)CCCCCl + hydrogen chloride (Cl),-34.3,-33.8
CN(C)CCCCCl ⇌ C=CCCN(C)C + hydrogen chloride (Cl),16.0,4.5
CN(C)CCCCCl + water (O) ⇌ CN(C)CCCCO + hydrogen chloride (Cl),3.9,4.8
CN(C)CCCCS + chlorine (ClCl) ⇌ CN(CCl)CCCCS + hydrogen chloride (Cl),-34.6,-33.9
CN(C)CCCCS + methane (C) ⇌ CCCCN(C)C + methanethiol (CS),3.8,1.5
CN(C)CCCCS + methane (C) ⇌ CCCS + CCN(C)C,2.8,0.3
CN(C)CCCCS + chlorine (ClCl) ⇌ CN(C)CC(Cl)CCS + hydrogen chloride (Cl),-31.1,-30.0
COC(=O)CCCCF + chlorine (ClCl) ⇌ O=C(CCCCF)OCCl + hydrogen chloride (Cl),-28.0,-27.0
COC(=O)CCCCF + methane (C) ⇌ CCCCC(=O)OC + fluoromethane (CF),6.5,5.1
COC(=O)CCCCF + methane (C) ⇌ CCCCF + methyl acetate (COC(C)=O),3.1,0.1
COC(=O)CCCCF + chlorine (ClCl) ⇌ COC(=O)CCC(Cl)CF + hydrogen chloride (Cl),-30.1,-29.2
COC(=O)CCCCF + water (O) ⇌ methanol (CO) + O=C(O)CCCCF,4.9,3.5